Reaction energies (computed, gas phase, 298.15 K, machine-learned potential, ±3 kJ/mol)

reaction                                                                                                      type                                     ΔH (kJ/mol)
Cc1ccc(-c2ccc(C(C)(C)C)cc2)cc1 + ClCl (chlorine) → Cc1ccc(-c2ccc(C(C)(C)C)cc2Cl)cc1 + Cl (hydrogen chloride)  chlorination of the aromatic ring        -117.9
CCCCCc1ccccc1 + C (methane) → CCCC (butane) + CCc1ccccc1 (ethylbenzene)                                       exchange of groups with methane          12.7
C1CCC23CSSC2CCSC3C1 + [H][H] (hydrogen) → SCC12CCCCC1SCCC2S                                                   cleavage of the disulfide with hydrogen  -39.9
C#CCc1ccncc1 + ClCl (chlorine) → C#CCc1ccncc1Cl + Cl (hydrogen chloride)                                      chlorination of the aromatic ring        -126.5